Calculated conformers (gas phase, atoms numbered as in the SMILES, hydrogens last, machine-learned potential, ±0.004 eV):

**CC(=O)[C@@H](O)N(C)C**

conformer  shape                                                                                relative energy (eV)
1          C1-C2-C4-O5 179°; C2-C4-O5-H13 4°; C2-C4-N6-C7 171°; hydrogen bond O5-H···O3 1.98 Å  0.000
2          C1-C2-C4-O5 -16°; C2-C4-O5-H13 170°; C2-C4-N6-C7 77°                                 0.169

**COc1nnoc1/C(O)=N/c1nnn(CSC)n1**

conformer  shape                                                                                                                            relative energy (eV)
1          C1-O2-C3-N4 -1°; O6-C7-C8-O9 1°; C7-C8-O9-H22 180°; C8-N10-C11-N12 1°; N13-N14-C15-S16 -99°; hydrogen bond O9-H···N12 1.76 Å     0.000
2          C1-O2-C3-N4 0°; O6-C7-C8-O9 179°; C7-C8-O9-H22 180°; C8-N10-C11-N12 0°; N13-N14-C15-S16 100°; hydrogen bond O9-H···N12 1.77 Å    0.008
3          C1-O2-C3-N4 -1°; O6-C7-C8-O9 180°; C7-C8-O9-H22 -180°; C8-N10-C11-N12 0°; N13-N14-C15-S16 -94°; hydrogen bond O9-H···N12 1.76 Å  0.025

**COc1nnoc1/C(O)=N\c1nnn(CSC)n1**

conformer  shape                                                                                             relative energy (eV)
1          C1-O2-C3-N4 -13°; O6-C7-C8-O9 -26°; C7-C8-O9-H22 178°; C8-N10-C11-N12 -50°; N13-N14-C15-S16 96°   0.000
2          C1-O2-C3-N4 7°; O6-C7-C8-O9 -29°; C7-C8-O9-H22 179°; C8-N10-C11-N12 132°; N13-N14-C15-S16 -101°   0.011
3          C1-O2-C3-N4 -5°; O6-C7-C8-O9 29°; C7-C8-O9-H22 -179°; C8-N10-C11-N12 -136°; N13-N14-C15-S16 90°   0.036
4          C1-O2-C3-N4 -12°; O6-C7-C8-O9 -27°; C7-C8-O9-H22 178°; C8-N10-C11-N12 -47°; N13-N14-C15-S16 -92°  0.069
5          C1-O2-C3-N4 0°; O6-C7-C8-O9 161°; C7-C8-O9-H22 178°; C8-N10-C11-N12 -66°; N13-N14-C15-S16 100°    0.105

**FC(F)(F)c1ccc(CSCc2cccs2)cc1**

conformer  shape                                                                                                relative energy (eV)
1          F1-C2-C5-C6 29°; C7-C8-C9-S10 123°; C8-C9-S10-C11 -58°; C9-S10-C11-C12 -58°; S10-C11-C12-C13 131°    0.000
2          F1-C2-C5-C6 91°; C7-C8-C9-S10 121°; C8-C9-S10-C11 -58°; C9-S10-C11-C12 -58°; S10-C11-C12-C13 132°    0.000
3          F1-C2-C5-C6 133°; C7-C8-C9-S10 -111°; C8-C9-S10-C11 57°; C9-S10-C11-C12 62°; S10-C11-C12-C13 32°     0.026
4          F1-C2-C5-C6 144°; C7-C8-C9-S10 114°; C8-C9-S10-C11 -55°; C9-S10-C11-C12 -62°; S10-C11-C12-C13 -33°   0.027
5          F1-C2-C5-C6 -140°; C7-C8-C9-S10 -68°; C8-C9-S10-C11 -56°; C9-S10-C11-C12 -62°; S10-C11-C12-C13 -31°  0.028

**CCc1ccc(P(C)C)s1**

conformer  shape                                relative energy (eV)
1          C1-C2-C3-C4 115°; C5-C6-P7-C8 -137°  0.000
2          C1-C2-C3-C4 122°; C5-C6-P7-C8 -123°  0.001
3          C1-C2-C3-C4 -123°; C5-C6-P7-C8 -8°   0.064
4          C1-C2-C3-C4 109°; C5-C6-P7-C8 45°    0.065
5          C1-C2-C3-C4 101°; C5-C6-P7-C8 -5°    0.065

**C[C@@H](O)c1nnnc(CO[C@@H]2C[C@@H]3CC[C@@H]3C[C@@H]2C#N)c1C#N**

conformer  shape                                                                                                                              relative energy (eV)
1          C1-C2-O3-H28 73°; C1-C2-C4-N5 -82°; N7-C8-C9-O10 111°; C8-C9-O10-C11 -78°; C9-O10-C11-C12 -96°                                     0.000
2          C1-C2-O3-H28 82°; C1-C2-C4-N5 -93°; N7-C8-C9-O10 121°; C8-C9-O10-C11 -95°; C9-O10-C11-C12 -174°; hydrogen bond O3-H···N5 2.17 Å    0.035
3          C1-C2-O3-H28 108°; C1-C2-C4-N5 -106°; N7-C8-C9-O10 -77°; C8-C9-O10-C11 -90°; C9-O10-C11-C12 -109°; hydrogen bond O3-H···N5 2.03 Å  0.132
4          C1-C2-O3-H28 89°; C1-C2-C4-N5 -97°; N7-C8-C9-O10 109°; C8-C9-O10-C11 -63°; C9-O10-C11-C12 -61°; hydrogen bond O3-H···N5 2.13 Å     0.167
5          C1-C2-O3-H28 -166°; C1-C2-C4-N5 104°; N7-C8-C9-O10 112°; C8-C9-O10-C11 168°; C9-O10-C11-C12 -104°                                  0.223